One bond to hydrogen stretched or pressed, computed positions (Å) and forces (kJ/mol/Å, ±0.9). Atoms in the order of the SMILES, hydrogens last

molecule                      bond    relaxed length (Å)  length (Å)  force on H, away from its neighbour (kJ/mol/Å)  energy above the relaxed shape (kJ/mol)
F[C@@H](CC1CCC1)c1ccc(Cl)cc1  C6–H22  1.087               1.001       357.7                                           14.2

F[C@@H](CC1CCC1)c1ccc(Cl)cc1:

F1: at (-0.880, 1.702, -2.326); force (-0.1, -0.8, 0.5)
C2: at (-0.521, 0.667, -1.460); force (0.0, 2.3, -1.0)
C3: at (0.924, 0.884, -1.050); force (1.0, 0.1, 1.3)
C4: at (1.466, -0.253, -0.211); force (-1.4, 4.7, -0.1)
C5: at (2.979, -0.291, 0.098); force (-4.2, -1.9, 3.0)
C6: at (2.919, -1.829, -0.040); force (-261.9, 157.2, 153.8)
C7: at (1.617, -1.653, -0.852); force (-1.3, -1.1, 3.5)
C8: at (-1.470, 0.647, -0.298); force (-1.0, -0.3, 2.0)
C9: at (-1.862, 1.838, 0.311); force (1.7, 1.5, -2.8)
C10: at (-2.697, 1.825, 1.420); force (-0.9, 1.9, 0.8)
C11: at (-3.131, 0.606, 1.926); force (-0.8, -1.7, 1.4)
Cl12: at (-4.166, 0.584, 3.315); force (0.5, 0.0, -0.9)
C13: at (-2.755, -0.592, 1.336); force (0.3, 1.2, 0.1)
C14: at (-1.928, -0.561, 0.219); force (0.9, 0.8, -1.3)
H15: at (-0.614, -0.262, -2.027); force (0.1, -1.0, -0.6)
H16: at (0.991, 1.828, -0.502); force (-0.2, -0.9, -1.2)
H17: at (1.520, 0.985, -1.960); force (-0.6, -0.3, 0.4)
H18: at (0.904, -0.340, 0.721); force (0.3, -0.3, 0.0)
H19: at (3.548, 0.152, -0.719); force (0.7, 0.5, -0.9)
H20: at (3.319, 0.131, 1.041); force (-0.8, 0.4, -0.7)
H21: at (2.723, -2.303, 0.920); force (-5.7, 3.2, 3.0)
H22: at (3.689, -2.290, -0.483); force (274.7, -162.9, -161.2)
H23: at (0.819, -2.379, -0.706); force (-0.4, 1.1, -0.3)
H24: at (1.829, -1.566, -1.919); force (0.4, -0.1, 0.0)
H25: at (-1.525, 2.782, -0.096); force (-0.5, -2.1, 0.9)
H26: at (-3.011, 2.745, 1.890); force (0.4, -1.3, -0.3)
H27: at (-3.109, -1.527, 1.742); force (-0.9, -0.4, 0.2)
H28: at (-1.639, -1.491, -0.254); force (-0.1, 0.3, 0.3)